**Conformers (computed, isolated molecules, atoms numbered as in the SMILES, hydrogens last, ±0.1 kcal/mol)**

O=[N+]([O-])/C=N\Cc1ccncc1:

| conformer | shape | ΔE (kcal/mol) |
| --- | --- | --- |
| 1 | O1-N2-C4-N5 -25°; C4-N5-C6-C7 -164°; N5-C6-C7-C8 -13° | 0.00 |
| 2 | O1-N2-C4-N5 -144°; C4-N5-C6-C7 -106°; N5-C6-C7-C8 113° | 0.36 |

O=[N+]([O-])C/N=C/B(O)O:

| conformer | shape | ΔE (kcal/mol) |
| --- | --- | --- |
| 1 | O1-N2-C4-N5 89°; N2-C4-N5-C6 1°; N5-C6-B7-O8 0°; C6-B7-O8-H13 0°; C6-B7-O9-H14 180° | 0.00 |
| 2 | O1-N2-C4-N5 -147°; N2-C4-N5-C6 -128°; N5-C6-B7-O8 177°; C6-B7-O8-H13 180°; C6-B7-O9-H14 -1° | 0.94 |
| 3 | O1-N2-C4-N5 -52°; N2-C4-N5-C6 121°; N5-C6-B7-O8 -6°; C6-B7-O8-H13 179°; C6-B7-O9-H14 -179° | 8.11 |

O=[N+]([O-])C/N=C/C1CC1:

| conformer | shape | ΔE (kcal/mol) |
| --- | --- | --- |
| 1 | O1-N2-C4-N5 -144°; N2-C4-N5-C6 -112°; N5-C6-C7-C8 -44° | 0.00 |
| 2 | O1-N2-C4-N5 49°; N2-C4-N5-C6 -106°; N5-C6-C7-C8 -146° | 0.02 |

O=[N+]([O-])C/N=C\C1CC1:

| conformer | shape | ΔE (kcal/mol) |
| --- | --- | --- |
| 1 | O1-N2-C4-N5 152°; N2-C4-N5-C6 82°; N5-C6-C7-C8 -150° | 0.00 |
| 2 | O1-N2-C4-N5 -90°; N2-C4-N5-C6 -176°; N5-C6-C7-C8 149° | 0.42 |
| 3 | O1-N2-C4-N5 -126°; N2-C4-N5-C6 -169°; N5-C6-C7-C8 148° | 0.47 |

O=[N+]([O-])C/N=C/CCO:

| conformer | shape | ΔE (kcal/mol) |
| --- | --- | --- |
| 1 | O1-N2-C4-N5 19°; N2-C4-N5-C6 -127°; N5-C6-C7-C8 -6°; C6-C7-C8-O9 -63°; C7-C8-O9-H17 68°; hydrogen bond O9-H···N5 2.25 Å | 0.00 |
| 2 | O1-N2-C4-N5 46°; N2-C4-N5-C6 -109°; N5-C6-C7-C8 -6°; C6-C7-C8-O9 64°; C7-C8-O9-H17 -68°; hydrogen bond O9-H···N5 2.19 Å | 0.21 |
| 3 | O1-N2-C4-N5 42°; N2-C4-N5-C6 -110°; N5-C6-C7-C8 -116°; C6-C7-C8-O9 -63°; C7-C8-O9-H17 174° | 2.33 |
| 4 | O1-N2-C4-N5 -135°; N2-C4-N5-C6 -114°; N5-C6-C7-C8 119°; C6-C7-C8-O9 62°; C7-C8-O9-H17 -180° | 2.66 |
| 5 | O1-N2-C4-N5 136°; N2-C4-N5-C6 112°; N5-C6-C7-C8 -124°; C6-C7-C8-O9 56°; C7-C8-O9-H17 58° | 2.89 |

O=[N+]([O-])C/N=C/CO:

| conformer | shape | ΔE (kcal/mol) |
| --- | --- | --- |
| 1 | O1-N2-C4-N5 88°; N2-C4-N5-C6 0°; N5-C6-C7-O8 1°; C6-C7-O8-H14 -1°; hydrogen bond O8-H···N5 2.07 Å | 0.00 |
| 2 | O1-N2-C4-N5 -139°; N2-C4-N5-C6 -103°; N5-C6-C7-O8 1°; C6-C7-O8-H14 -4°; hydrogen bond O8-H···N5 2.07 Å | 1.05 |
| 3 | O1-N2-C4-N5 -43°; N2-C4-N5-C6 116°; N5-C6-C7-O8 127°; C6-C7-O8-H14 -68° | 3.39 |